Computed dissociation curves (isolated molecules, molecules kept rigid in the shapes that they have in contact, zero with the same shapes far apart, ±0.1 kcal/mol):

CP(C)/C=C/O and F, P···H:

| distance (Å) | interaction energy (kcal/mol) |
| --- | --- |
| 1.81 | -4.3 |
| 2.01 | -8.4 |
| 2.21 | -9.4 |
| 2.41 | -8.8 |
| 2.61 | -7.7 |
| 2.91 | -5.9 |
| 3.21 | -4.4 |
| 3.71 | -2.6 |
| 4.21 | -1.6 |
| 5.21 | -0.7 |
| 6.21 | -0.3 |
| 8.21 | -0.1 |

C[S@@](=O)/C=C/N and CN, H···N:

| distance (Å) | interaction energy (kcal/mol) |
| --- | --- |
| 1.62 | -3.3 |
| 1.82 | -6.7 |
| 2.02 | -7.4 |
| 2.22 | -7.0 |
| 2.42 | -6.2 |
| 2.72 | -4.8 |
| 3.02 | -3.7 |
| 3.52 | -2.4 |
| 4.02 | -1.6 |
| 5.02 | -0.8 |
| 6.02 | -0.4 |
| 8.02 | -0.2 |

CCO and O=c1cc[nH]c(=O)[nH]1, O···H:

| distance (Å) | interaction energy (kcal/mol) |
| --- | --- |
| 1.49 | -5.5 |
| 1.69 | -11.0 |
| 1.89 | -12.2 |
| 2.09 | -11.6 |
| 2.29 | -10.2 |
| 2.59 | -7.8 |
| 2.89 | -5.9 |
| 3.39 | -3.6 |
| 3.89 | -2.2 |
| 4.89 | -0.9 |
| 5.89 | -0.5 |
| 7.89 | -0.2 |